Bond dissociation enthalpies (calculated, gas phase, 298.15 K, ±1.7 kJ/mol)

CPP(C)C

| bond | radicals formed | bond dissociation enthalpy (kJ/mol) |
| --- | --- | --- |
| C-P | [CH3] (methyl radical) + CP(C)[PH] | 289.4 |
| P-P | C[PH] + C[P]C | 247.6 |
| C-P | C[P]PC + [CH3] (methyl radical) | 297.9 |
| C-H | [CH2]PP(C)C + [H] (hydrogen atom) | 403.9 |
| P-H | C[P]P(C)C + [H] (hydrogen atom) | 328.4 |
| C-H | [CH2]P(C)PC + [H] (hydrogen atom) | 402.8 |

CPS

| bond | radicals formed | bond dissociation enthalpy (kJ/mol) |
| --- | --- | --- |
| C-P | [CH3] (methyl radical) + [PH]S | 284.6 |
| P-S | C[PH] + [SH] (sulfanyl radical) | 288.4 |
| C-H | [CH2]PS + [H] (hydrogen atom) | 408.9 |
| P-H | C[P]S + [H] (hydrogen atom) | 316.4 |
| S-H | CP[S] + [H] (hydrogen atom) | 316.8 |

CPS(C)(=O)=O

| bond | radicals formed | bond dissociation enthalpy (kJ/mol) |
| --- | --- | --- |
| C-P | [CH3] (methyl radical) + CS(=O)(=O)[PH] | 312.4 |
| P-S | C[PH] + C[S](=O)=O | 223.1 |
| C-S | CP[S](=O)=O + [CH3] (methyl radical) | 267.8 |
| C-H | [CH2]PS(C)(=O)=O + [H] (hydrogen atom) | 410.8 |
| P-H | C[P]S(C)(=O)=O + [H] (hydrogen atom) | 332.5 |
| C-H | [CH2]S(=O)(=O)PC + [H] (hydrogen atom) | 434.8 |

CPS(C)=O

| bond | radicals formed | bond dissociation enthalpy (kJ/mol) |
| --- | --- | --- |
| C-P | [CH3] (methyl radical) + CS(=O)[PH] | 315.0 |
| P-S | C[PH] + C[S]=O | 172.7 |
| C-S | CP[S]=O + [CH3] (methyl radical) | 225.5 |
| C-H | [CH2]PS(C)=O + [H] (hydrogen atom) | 412.3 |
| P-H | C[P]S(C)=O + [H] (hydrogen atom) | 336.3 |
| C-H | [CH2]S(=O)PC + [H] (hydrogen atom) | 413.9 |

CPc1ccc(Cl)cc1

| bond | radicals formed | bond dissociation enthalpy (kJ/mol) |
| --- | --- | --- |
| C-P | [CH3] (methyl radical) + [PH]c1ccc(Cl)cc1 | 286.8 |
| C-P | C[PH] + Clc1cc[c]cc1 | 355.0 |
| C-Cl | CPc1cc[c]cc1 + [Cl] (chlorine atom) | 405.7 |
| C-H | [CH2]Pc1ccc(Cl)cc1 + [H] (hydrogen atom) | 408.6 |
| P-H | C[P]c1ccc(Cl)cc1 + [H] (hydrogen atom) | 319.6 |
| C-H | CPc1[c]cc(Cl)cc1 + [H] (hydrogen atom) | 468.6 |
| C-H | CPc1c[c]c(Cl)cc1 + [H] (hydrogen atom) | 477.3 |

CPc1ccc([N+](=O)[O-])cc1

| bond | radicals formed | bond dissociation enthalpy (kJ/mol) |
| --- | --- | --- |
| C-P | [CH3] (methyl radical) + O=[N+]([O-])c1ccc([PH])cc1 | 287.9 |
| C-P | C[PH] + O=[N+]([O-])c1cc[c]cc1 | 353.8 |
| C-H | [CH2]Pc1ccc([N+](=O)[O-])cc1 + [H] (hydrogen atom) | 411.6 |
| P-H | C[P]c1ccc([N+](=O)[O-])cc1 + [H] (hydrogen atom) | 319.1 |
| C-H | CPc1[c]cc([N+](=O)[O-])cc1 + [H] (hydrogen atom) | 471.0 |
| C-H | CPc1c[c]c([N+](=O)[O-])cc1 + [H] (hydrogen atom) | 482.2 |
| C-N | CPc1cc[c]cc1 + O=[N+][O-] | 306.9 |